Reaction enthalpies from bond strengths, calculated (gas phase, 298.15 K, bond dissociation enthalpies in kcal/mol, from a machine-learned potential, ±0.4 kcal/mol)

C=CC(C)(O)O + O (water) -> CO (methanol) + C=CC(O)O: ΔH 20.5 kcal/mol
  broken: C-C in C=CC(C)(O)O 74.8, O-H in O (water) 118.6
  formed: C-O in CO (methanol) 91.8, C-H in C=CC(O)O 81.1